# Computed bond dissociation enthalpies (isolated molecules, 298.15 K, ±0.02 eV)

## OCc1nnc[nH]1

| bond | radicals formed | bond dissociation enthalpy (eV) |
| --- | --- | --- |
| C-H | OCc1nn[c][nH]1 + [H] (hydrogen atom) | 5.138 |
| C-C | [CH2]O + [c]1nnc[nH]1 | 4.685 |
| O-H | [O]Cc1nnc[nH]1 + [H] (hydrogen atom) | 4.574 |
| N-H | OCC1=NN=C[N]1 + [H] (hydrogen atom) | 4.387 |
| C-H | O[CH]c1nnc[nH]1 + [H] (hydrogen atom) | 3.723 |
| C-O | [OH] (hydroxyl radical) + [CH2]c1nnc[nH]1 | 3.626 |

## O=S(=O)(CCl)NCF

| bond | radicals formed | bond dissociation enthalpy (eV) |
| --- | --- | --- |
| C-F | [CH2]NS(=O)(=O)CCl + [F] (fluorine atom) | 4.875 |
| N-H | O=S(=O)(CCl)[N]CF + [H] (hydrogen atom) | 4.656 |
| C-H | O=S(=O)(CCl)N[CH]F + [H] (hydrogen atom) | 4.389 |
| C-H | O=S(=O)([CH]Cl)NCF + [H] (hydrogen atom) | 4.267 |
| C-N | [NH]S(=O)(=O)CCl + [CH2]F | 4.213 |
| C-Cl | [CH2]S(=O)(=O)NCF + [Cl] (chlorine atom) | 3.564 |
| N-S | O=[S](=O)CCl + [NH]CF | 3.344 |
| C-S | O=[S](=O)NCF + [CH2]Cl | 3.029 |

## Cc1ccc(CO)[nH]1

| bond | radicals formed | bond dissociation enthalpy (eV) |
| --- | --- | --- |
| C-H | Cc1[c]cc(CO)[nH]1 + [H] (hydrogen atom) | 5.175 |
| C-H | Cc1c[c]c(CO)[nH]1 + [H] (hydrogen atom) | 5.169 |
| C-C | [CH3] (methyl radical) + OCc1cc[c][nH]1 | 4.812 |
| C-C | Cc1cc[c][nH]1 + [CH2]O | 4.688 |
| O-H | Cc1ccc(C[O])[nH]1 + [H] (hydrogen atom) | 4.573 |
| N-H | CC1=CC=C(CO)[N]1 + [H] (hydrogen atom) | 3.826 |
| C-H | [CH2]c1ccc(CO)[nH]1 + [H] (hydrogen atom) | 3.768 |
| C-H | Cc1ccc([CH]O)[nH]1 + [H] (hydrogen atom) | 3.630 |
| C-O | [CH2]c1ccc(C)[nH]1 + [OH] (hydroxyl radical) | 3.443 |

## O=C(NC1CSCN1)NC1OCCS1

| bond | radicals formed | bond dissociation enthalpy (eV) |
| --- | --- | --- |
| N-H | O=C([N]C1CSCN1)NC1OCCS1 + [H] (hydrogen atom) | 4.538 |
| N-H | O=C([N]C1OCCS1)NC1CSCN1 + [H] (hydrogen atom) | 4.463 |
| C-H | O=C(NC1CSCN1)NC1O[CH]CS1 + [H] (hydrogen atom) | 4.212 |
| C-N | O=[C]NC1OCCS1 + [NH]C1CSCN1 | 4.184 |
| N-H | O=C(NC1CSC[N]1)NC1OCCS1 + [H] (hydrogen atom) | 4.091 |
| C-N | O=[C]NC1CSCN1 + [NH]C1OCCS1 | 4.058 |
| C-H | O=C(NC1CSCN1)NC1OC[CH]S1 + [H] (hydrogen atom) | 4.033 |
| C-H | O=C(N[C]1CSCN1)NC1OCCS1 + [H] (hydrogen atom) | 4.003 |
| C-H | O=C(N[C]1OCCS1)NC1CSCN1 + [H] (hydrogen atom) | 3.993 |
| C-H | O=C(NC1[CH]SCN1)NC1OCCS1 + [H] (hydrogen atom) | 3.935 |
| C-N | [NH]C(=O)NC1OCCS1 + [CH]1CSCN1 | 3.918 |
| C-H | O=C(NC1CS[CH]N1)NC1OCCS1 + [H] (hydrogen atom) | 3.895 |
| C-N | [NH]C(=O)NC1CSCN1 + [CH]1OCCS1 | 3.822 |

## C[Si](C)(C)C1C=C1

| bond | radicals formed | bond dissociation enthalpy (eV) |
| --- | --- | --- |
| C-H | C[Si](C)(C)C1[C]=C1 + [H] (hydrogen atom) | 4.674 |
| C-H | [CH2][Si](C)(C)C1C=C1 + [H] (hydrogen atom) | 4.387 |
| C-Si | [CH3] (methyl radical) + C[Si](C)C1C=C1 | 3.987 |
| C-H | C[Si](C)(C)[C]1C=C1 + [H] (hydrogen atom) | 3.959 |
| C-Si | C[Si](C)C + [CH]1C=C1 | 3.845 |

## CN(C)CC=CCCc1ccccc1

| bond | radicals formed | bond dissociation enthalpy (eV) |
| --- | --- | --- |
| C-H | CN(C)CC=CCCc1cc[c]cc1 + [H] (hydrogen atom) | 4.895 |
| C-H | CN(C)CC=CCCc1c[c]ccc1 + [H] (hydrogen atom) | 4.878 |
| C-H | CN(C)CC=CCCc1[c]cccc1 + [H] (hydrogen atom) | 4.867 |
| C-H | CN(C)C[C]=CCCc1ccccc1 + [H] (hydrogen atom) | 4.757 |
| C-H | CN(C)CC=[C]CCc1ccccc1 + [H] (hydrogen atom) | 4.710 |
| C-C | [CH2]CC=CCN(C)C + [c]1ccccc1 (phenyl radical) | 4.522 |
| C-C | [CH]=CCN(C)C + [CH2]Cc1ccccc1 | 4.462 |
| C-C | [CH2]N(C)C + [CH]=CCCc1ccccc1 | 4.090 |
| C-H | [CH2]N(C)CC=CCCc1ccccc1 + [H] (hydrogen atom) | 4.049 |
| C-H | CN(C)CC=CC[CH]c1ccccc1 + [H] (hydrogen atom) | 3.852 |
| C-H | CN(C)CC=C[CH]Cc1ccccc1 + [H] (hydrogen atom) | 3.749 |
| C-N | [CH3] (methyl radical) + C[N]CC=CCCc1ccccc1 | 3.509 |
| C-H | CN(C)[CH]C=CCCc1ccccc1 + [H] (hydrogen atom) | 3.478 |
| C-N | C[N]C + [CH2]C=CCCc1ccccc1 | 2.881 |
| C-C | [CH2]C=CCN(C)C + [CH2]c1ccccc1 (benzyl radical) | 2.782 |

## CN1CCC(C(N)=O)CC1=O

| bond | radicals formed | bond dissociation enthalpy (eV) |
| --- | --- | --- |
| N-H | CN1CCC(C([NH])=O)CC1=O + [H] (hydrogen atom) | 4.891 |
| C-H | CN1C[CH]C(C(N)=O)CC1=O + [H] (hydrogen atom) | 4.357 |
| C-N | CN1CCC([C]=O)CC1=O + [NH2] (amino radical) | 4.326 |
| C-H | [CH2]N1CCC(C(N)=O)CC1=O + [H] (hydrogen atom) | 4.076 |
| C-H | CN1CCC(C(N)=O)[CH]C1=O + [H] (hydrogen atom) | 4.073 |
| C-H | CN1CC[C](C(N)=O)CC1=O + [H] (hydrogen atom) | 4.000 |
| C-N | [CH3] (methyl radical) + NC(=O)C1CC[N]C(=O)C1 | 3.984 |
| C-H | CN1[CH]CC(C(N)=O)CC1=O + [H] (hydrogen atom) | 3.953 |
| C-C | CN1CC[CH]CC1=O + N[C]=O | 3.748 |

## OCCc1ccc(OC(NCc2ccccc2)c2cn[nH]c2)nn1

| bond | radicals formed | bond dissociation enthalpy (eV) |
| --- | --- | --- |
| C-H | OCCc1ccc(OC(NCc2ccccc2)c2[c][nH]nc2)nn1 + [H] (hydrogen atom) | 5.216 |
| C-H | OCCc1ccc(OC(NCc2ccccc2)c2[c]n[nH]c2)nn1 + [H] (hydrogen atom) | 5.121 |
| C-H | OCCc1ccc(OC(NCc2[c]cccc2)c2cn[nH]c2)nn1 + [H] (hydrogen atom) | 4.890 |
| C-H | OCCc1ccc(OC(NCc2cc[c]cc2)c2cn[nH]c2)nn1 + [H] (hydrogen atom) | 4.889 |
| C-H | OCCc1ccc(OC(NCc2c[c]ccc2)c2cn[nH]c2)nn1 + [H] (hydrogen atom) | 4.864 |
| C-H | OCCc1[c]cc(OC(NCc2ccccc2)c2cn[nH]c2)nn1 + [H] (hydrogen atom) | 4.820 |
| C-H | OCCc1c[c]c(OC(NCc2ccccc2)c2cn[nH]c2)nn1 + [H] (hydrogen atom) | 4.812 |
| C-C | OCCc1ccc(O[CH]NCc2ccccc2)nn1 + [c]1cn[nH]c1 | 4.751 |
| N-H | OCCc1ccc(OC(NCc2ccccc2)C2=C[N]N=C2)nn1 + [H] (hydrogen atom) | 4.723 |
| C-O | OCCc1cc[c]nn1 + [O]C(NCc1ccccc1)c1cn[nH]c1 | 4.641 |
| O-H | [O]CCc1ccc(OC(NCc2ccccc2)c2cn[nH]c2)nn1 + [H] (hydrogen atom) | 4.516 |
| C-C | [CH2]CO + [c]1ccc(OC(NCc2ccccc2)c2cn[nH]c2)nn1 | 4.439 |
| N-H | OCCc1ccc(OC([N]Cc2ccccc2)c2cn[nH]c2)nn1 + [H] (hydrogen atom) | 4.350 |
| C-C | [CH2]NC(Oc1ccc(CCO)nn1)c1cn[nH]c1 + [c]1ccccc1 (phenyl radical) | 4.304 |
| C-H | O[CH]Cc1ccc(OC(NCc2ccccc2)c2cn[nH]c2)nn1 + [H] (hydrogen atom) | 4.148 |
| C-O | [OH] (hydroxyl radical) + [CH2]Cc1ccc(OC(NCc2ccccc2)c2cn[nH]c2)nn1 | 4.126 |
| C-H | OCCc1ccc(O[C](NCc2ccccc2)c2cn[nH]c2)nn1 + [H] (hydrogen atom) | 3.923 |
| C-H | OC[CH]c1ccc(OC(NCc2ccccc2)c2cn[nH]c2)nn1 + [H] (hydrogen atom) | 3.897 |
| C-N | OCCc1ccc(O[CH]c2cn[nH]c2)nn1 + [NH]Cc1ccccc1 | 3.599 |
| C-H | OCCc1ccc(OC(N[CH]c2ccccc2)c2cn[nH]c2)nn1 + [H] (hydrogen atom) | 3.590 |
| C-C | [CH2]O + [CH2]c1ccc(OC(NCc2ccccc2)c2cn[nH]c2)nn1 | 3.338 |
| C-N | [NH]C(Oc1ccc(CCO)nn1)c1cn[nH]c1 + [CH2]c1ccccc1 (benzyl radical) | 3.258 |
| C-O | [O]c1ccc(CCO)nn1 + [CH](NCc1ccccc1)c1cn[nH]c1 | 3.019 |